Bond dissociation enthalpies, calculated (isolated molecules, 298.15 K, ±0.02 eV):

**C#CCC(=O)CCC=O**

| bond | radicals formed | bond dissociation enthalpy (eV) |
| --- | --- | --- |
| C-H | [C]#CCC(=O)CCC=O + [H] | 5.842 |
| C-C | [C]#C + [CH2]C(=O)CCC=O | 5.151 |
| C-H | C#CCC(=O)[CH]CC=O + [H] | 4.063 |
| C-H | C#CCC(=O)C[CH]C=O + [H] | 4.048 |
| C-H | C#CCC(=O)CC[C]=O + [H] | 3.922 |
| C-C | C#CC[C]=O + [CH2]CC=O | 3.767 |
| C-C | C#CCC(=O)C[CH2] + [CH]=O | 3.700 |
| C-H | C#C[CH]C(=O)CCC=O + [H] | 3.669 |
| C-C | C#CCC([CH2])=O + [CH2]C=O | 3.415 |
| C-C | C#C[CH2] + O=[C]CCC=O | 3.182 |

**C=C(C)C(=O)CCC=O**

| bond | radicals formed | bond dissociation enthalpy (eV) |
| --- | --- | --- |
| C-H | [CH]=C(C)C(=O)CCC=O + [H] | 4.822 |
| C-C | C=[C]C(=O)CCC=O + [CH3] | 4.342 |
| C-C | C=[C]C + O=[C]CCC=O | 4.112 |
| C-H | C=C(C)C(=O)[CH]CC=O + [H] | 4.050 |
| C-H | C=C(C)C(=O)C[CH]C=O + [H] | 3.982 |
| C-H | C=C(C)C(=O)CC[C]=O + [H] | 3.906 |
| C-H | [CH2]C(=C)C(=O)CCC=O + [H] | 3.899 |
| C-C | [CH2]CC(=O)C(=C)C + [CH]=O | 3.683 |
| C-C | C=C(C)[C]=O + [CH2]CC=O | 3.671 |
| C-C | [CH2]C(=O)C(=C)C + [CH2]C=O | 3.421 |